Computed effects of one substituent (gas phase, 298.15 K, machine-learned potential, ±2 kJ/mol):

Addition of hydrogen cyanide to the carbonyl group with C#N:

substituent       molecule                product                     reaction enthalpy (kJ/mol)
trifluoromethoxy  CCC(=O)C(O)OC(F)(F)F    CCC(O)(C#N)C(O)OC(F)(F)F    -47.6
H                 CCC(=O)CO               CCC(O)(C#N)CO               -46.8
allyl             C=CCC(O)C(=O)CC         C=CCC(O)C(O)(C#N)CC         -46.3
4-aminophenyl     CCC(=O)C(O)c1ccc(N)cc1  CCC(O)(C#N)C(O)c1ccc(N)cc1  -43.8
isopropenyl       C=C(C)C(O)C(=O)CC       C=C(C)C(O)C(O)(C#N)CC       -36.9

Bond dissociation enthalpy:

substituent    molecule                 product                          bond dissociation enthalpy (kJ/mol)
methylthio     CSCNC(=O)NCCc1ccccc1     CSC[N]C(=O)NCCc1ccccc1 + [H]     422.2
aminomethyl    NCCNC(=O)NCCc1ccccc1     NCC[N]C(=O)NCCc1ccccc1 + [H]     426.3
isopropyl      CC(C)CNC(=O)NCCc1ccccc1  CC(C)C[N]C(=O)NCCc1ccccc1 + [H]  427.1
formyl         O=CCNC(=O)NCCc1ccccc1    O=CC[N]C(=O)NCCc1ccccc1 + [H]    434.8
dimethylamino  CN(C)CNC(=O)NCCc1ccccc1  CN(C)C[N]C(=O)NCCc1ccccc1 + [H]  444.3

substituent     molecule                     product                             bond dissociation enthalpy (kJ/mol)
dihydroxyboryl  OB(O)C(O)(O)Cc1ccc(F)cc1     OB(O)[C](O)O + [CH2]c1ccc(F)cc1     262.9
propynyl        CC#CC(O)(O)Cc1ccc(F)cc1      CC#C[C](O)O + [CH2]c1ccc(F)cc1      291.3
chloromethyl    OC(O)(CCl)Cc1ccc(F)cc1       O[C](O)CCl + [CH2]c1ccc(F)cc1       318.3
tert-butyl      CC(C)(C)C(O)(O)Cc1ccc(F)cc1  CC(C)(C)[C](O)O + [CH2]c1ccc(F)cc1  319.2
propargyl       C#CCC(O)(O)Cc1ccc(F)cc1      C#CC[C](O)O + [CH2]c1ccc(F)cc1      325.3